Computed geometry and vibrations (isolated molecules, Å, at the energy minimum):

**COCCSCc1ccc(F)cc1, C10H13FOS**

26
C10H13FOS
C -2.925 -1.955 -0.810
O -1.948 -0.960 -0.599
C -2.264 0.228 -1.293
C -1.222 1.279 -0.986
S -1.253 1.914 0.703
C -0.378 0.599 1.607
C 1.017 0.363 1.111
C 2.037 1.276 1.389
C 3.327 1.071 0.919
C 3.581 -0.059 0.161
F 4.829 -0.264 -0.297
C 2.599 -0.982 -0.140
C 1.312 -0.761 0.342
H -3.904 -1.627 -0.449
H -2.616 -2.838 -0.257
H -3.009 -2.206 -1.872
H -2.280 0.030 -2.373
H -3.257 0.583 -0.995
H -1.397 2.148 -1.620
H -0.223 0.902 -1.209
H -0.368 0.957 2.636
H -0.965 -0.313 1.558
H 1.816 2.159 1.973
H 4.127 1.765 1.131
H 2.841 -1.848 -0.738
H 0.521 -1.460 0.108

Vibrational wavenumbers, cm⁻¹: 32, 46, 62, 87, 102, 119, 170, 230, 239, 302, 320, 331, 370, 422, 425, 479, 508, 539, 644, 673, 706, 750, 773, 804, 832, 855, 857, 902, 960, 979, 985, 1023, 1036, 1077, 1109, 1168, 1174, 1177, 1186, 1208, 1232, 1251, 1263, 1271, 1288, 1320, 1328, 1340, 1423, 1447, 1452, 1475, 1482, 1500, 1510, 1524, 1551, 1644, 1658, 2972, 2999, 3021, 3056, 3058, 3070, 3112, 3138, 3142, 3181, 3192, 3213, 3215
Zero-point energy: 556 kJ/mol
Entropy at 298.15 K (vibrations below 60 cm^-1 counted as 60): 484.8 J/(mol K)
Rotational constants (GHz): 1.172, 0.379, 0.321

**C[C@@H]1COC[C@@H]([N+](=O)[O-])[C@H]1S(C)(=O)=O, C7H13NO5S**

27
C7H13NO5S
C -0.339 -1.331 1.939
C 0.313 -0.304 1.022
C 0.664 0.932 1.850
O 1.195 1.991 1.077
C 0.248 2.472 0.157
C -0.121 1.395 -0.857
N 1.084 1.181 -1.731
O 1.723 0.146 -1.612
O 1.356 2.090 -2.491
C -0.601 0.147 -0.124
S -1.203 -1.142 -1.245
C 0.071 -2.337 -1.495
O -1.466 -0.494 -2.499
O -2.265 -1.804 -0.543
H -1.271 -0.942 2.352
H 0.331 -1.564 2.766
H -0.583 -2.257 1.425
H 1.238 -0.698 0.602
H -0.233 1.280 2.380
H 1.423 0.680 2.587
H 0.685 3.327 -0.350
H -0.670 2.785 0.670
H -0.883 1.757 -1.542
H -1.561 0.441 0.318
H 0.892 -1.898 -2.046
H -0.421 -3.118 -2.071
H 0.395 -2.733 -0.537

Vibrational wavenumbers, cm⁻¹: 45, 63, 112, 117, 135, 172, 207, 216, 236, 247, 271, 299, 338, 359, 377, 395, 424, 479, 500, 525, 587, 609, 694, 720, 814, 827, 878, 908, 921, 951, 972, 980, 994, 1008, 1027, 1118, 1121, 1147, 1164, 1174, 1203, 1259, 1270, 1286, 1313, 1333, 1344, 1356, 1368, 1371, 1388, 1393, 1411, 1425, 1432, 1455, 1469, 1496, 1503, 1504, 1509, 1620, 2976, 3003, 3012, 3042, 3071, 3090, 3112, 3120, 3131, 3139, 3142, 3169, 3211
Zero-point energy: 569 kJ/mol
Entropy at 298.15 K (vibrations below 60 cm^-1 counted as 60): 484.0 J/(mol K)
Rotational constants (GHz): 0.852, 0.624, 0.451

**C[C@@H]1COC[C@H]([N+](=O)[O-])[C@H]1S(C)(=O)=O, C7H13NO5S**

27
C7H13NO5S
C 0.168 -0.556 -2.372
C 0.444 -0.960 -0.928
C -0.350 -2.221 -0.610
O -0.204 -2.635 0.734
C -0.745 -1.680 1.605
C 0.041 -0.371 1.496
N -0.635 0.598 2.427
O -1.433 1.398 1.956
O -0.387 0.464 3.609
C 0.058 0.143 0.066
S 1.184 1.578 -0.026
C 0.154 2.870 -0.640
O 2.204 1.309 -0.998
O 1.563 1.910 1.318
H 0.787 0.284 -2.674
H -0.883 -0.291 -2.500
H 0.385 -1.389 -3.040
H 1.505 -1.183 -0.806
H 0.003 -3.044 -1.228
H -1.414 -2.055 -0.829
H -1.800 -1.491 1.369
H -0.667 -2.069 2.616
H 1.040 -0.502 1.899
H -0.936 0.525 -0.176
H -0.657 3.027 0.065
H -0.214 2.593 -1.625
H 0.789 3.750 -0.705

Vibrational wavenumbers, cm⁻¹: 40, 65, 82, 136, 147, 171, 205, 223, 233, 250, 284, 306, 330, 344, 370, 396, 421, 449, 493, 531, 571, 582, 697, 751, 770, 778, 897, 928, 942, 962, 979, 982, 988, 1006, 1095, 1105, 1130, 1156, 1185, 1186, 1197, 1227, 1263, 1273, 1305, 1324, 1345, 1352, 1365, 1380, 1389, 1396, 1408, 1416, 1428, 1460, 1468, 1498, 1504, 1515, 1522, 1616, 2979, 2992, 3033, 3057, 3066, 3079, 3105, 3118, 3132, 3144, 3149, 3165, 3174
Zero-point energy: 568 kJ/mol
Entropy at 298.15 K (vibrations below 60 cm^-1 counted as 60): 485.5 J/(mol K)
Rotational constants (GHz): 0.738, 0.683, 0.424

**COC(=O)c1ccc2cnncc2c1, C10H8N2O2**

22
C10H8N2O2
C 2.204 -0.549 3.493
O 1.643 -0.267 2.205
C 0.362 -0.630 2.069
O -0.284 -1.149 2.945
C -0.176 -0.317 0.716
C -1.524 -0.661 0.455
C -2.083 -0.402 -0.770
C -1.305 0.214 -1.773
C -1.785 0.528 -3.073
N -1.075 1.103 -4.009
N 0.227 1.439 -3.754
C 0.735 1.178 -2.578
C 0.029 0.557 -1.513
C 0.596 0.284 -0.252
H 1.649 -0.026 4.267
H 3.227 -0.195 3.446
H 2.173 -1.617 3.690
H -2.090 -1.130 1.246
H -3.113 -0.663 -0.976
H -2.807 0.290 -3.344
H 1.770 1.469 -2.442
H 1.625 0.545 -0.050

Vibrational wavenumbers, cm⁻¹: 48, 73, 126, 144, 163, 174, 253, 292, 312, 366, 391, 474, 487, 489, 527, 616, 652, 668, 768, 801, 802, 817, 858, 911, 911, 947, 949, 967, 977, 1006, 1009, 1130, 1156, 1186, 1207, 1225, 1270, 1282, 1317, 1332, 1353, 1415, 1422, 1462, 1481, 1497, 1508, 1527, 1604, 1629, 1673, 1782, 3069, 3153, 3165, 3167, 3184, 3190, 3210, 3216
Zero-point energy: 435 kJ/mol
Entropy at 298.15 K (vibrations below 60 cm^-1 counted as 60): 440.3 J/(mol K)
Rotational constants (GHz): 1.964, 0.380, 0.319

**NN[C@H]1C[C@@H](S(=O)(=O)C2CCCCC2)C1, C10H20N2O2S**

35
C10H20N2O2S
N 3.634 -1.868 -3.769
N 2.942 -2.091 -2.542
C 2.644 -0.883 -1.818
C 1.696 0.198 -2.419
C 1.084 0.335 -1.007
S -0.681 0.494 -0.992
O -1.217 -0.588 -1.774
O -1.007 1.850 -1.341
C -1.143 0.207 0.710
C -0.526 1.234 1.654
C -0.993 0.982 3.086
C -2.514 0.987 3.182
C -3.122 -0.033 2.227
C -2.670 0.215 0.791
C 1.675 -1.040 -0.635
H 3.341 -0.990 -4.191
H 4.618 -1.789 -3.553
H 2.081 -2.567 -2.779
H 3.584 -0.429 -1.501
H 0.977 -0.254 -3.103
H 2.121 1.097 -2.855
H 1.503 1.165 -0.444
H -0.769 -0.797 0.935
H -0.832 2.231 1.330
H 0.564 1.195 1.608
H -0.613 0.013 3.424
H -0.565 1.738 3.746
H -2.886 1.984 2.927
H -2.827 0.782 4.206
H -4.211 -0.000 2.275
H -2.821 -1.039 2.532
H -3.029 1.192 0.455
H -3.079 -0.535 0.116
H 0.951 -1.830 -0.841
H 2.092 -1.166 0.361

Vibrational wavenumbers, cm⁻¹: 28, 34, 50, 97, 108, 115, 192, 210, 228, 232, 252, 270, 317, 324, 350, 361, 437, 447, 458, 488, 492, 523, 592, 626, 736, 776, 804, 814, 837, 845, 868, 891, 909, 915, 942, 950, 956, 998, 1026, 1049, 1054, 1070, 1073, 1096, 1098, 1122, 1134, 1158, 1167, 1177, 1210, 1234, 1240, 1244, 1251, 1268, 1290, 1293, 1299, 1307, 1310, 1321, 1333, 1361, 1369, 1378, 1387, 1390, 1391, 1397, 1473, 1490, 1492, 1496, 1500, 1501, 1514, 1518, 1679, 3020, 3022, 3029, 3034, 3040, 3046, 3059, 3062, 3068, 3081, 3082, 3086, 3092, 3109, 3118, 3139, 3147, 3430, 3516, 3566
Zero-point energy: 810 kJ/mol
Entropy at 298.15 K (vibrations below 60 cm^-1 counted as 60): 516.3 J/(mol K)
Rotational constants (GHz): 1.271, 0.260, 0.246

**O=C(N[C@@H]1CCOCO1)c1ccncc1, C10H12N2O3**

27
C10H12N2O3
O -1.951 -0.395 -0.131
C -0.830 -0.724 0.222
N 0.207 0.147 0.256
C 0.038 1.523 -0.120
C 0.081 1.757 -1.621
C 0.109 3.255 -1.873
O 1.182 3.847 -1.152
C 1.046 3.586 0.210
O 1.104 2.210 0.507
C -0.518 -2.126 0.647
C 0.537 -2.455 1.492
C 0.727 -3.789 1.832
N -0.041 -4.784 1.386
C -1.054 -4.454 0.580
C -1.337 -3.151 0.190
H 1.149 -0.177 0.390
H -0.924 1.864 0.280
H 0.987 1.300 -2.021
H -0.790 1.294 -2.083
H 0.272 3.487 -2.921
H -0.836 3.713 -1.557
H 0.089 3.987 0.572
H 1.882 4.051 0.720
H 1.183 -1.699 1.916
H 1.533 -4.071 2.498
H -1.669 -5.273 0.231
H -2.176 -2.923 -0.451

Vibrational wavenumbers, cm⁻¹: 30, 40, 56, 72, 142, 178, 225, 262, 269, 355, 383, 396, 404, 446, 468, 495, 510, 576, 674, 677, 694, 722, 770, 850, 858, 885, 895, 917, 948, 986, 1008, 1008, 1014, 1061, 1088, 1095, 1104, 1117, 1140, 1167, 1194, 1230, 1240, 1242, 1257, 1277, 1292, 1338, 1354, 1356, 1370, 1401, 1426, 1439, 1443, 1476, 1509, 1521, 1525, 1555, 1607, 1647, 1731, 2968, 2998, 3022, 3058, 3118, 3131, 3161, 3176, 3180, 3195, 3217, 3644
Zero-point energy: 576 kJ/mol
Entropy at 298.15 K (vibrations below 60 cm^-1 counted as 60): 473.0 J/(mol K)
Rotational constants (GHz): 1.924, 0.257, 0.237